Enthalpies of isomers, calculated (isolated molecules, 298.15 K)

**C10H12N4O3S (±0.03 eV)**

| isomer | enthalpy above the lowest of these (eV) |
| --- | --- |
| Cc1cnc(N(O)/C=N/O)c2c1SC[C@@H]2C(N)=O | 0.000 |
| O=C(N[C@@H]1COC[C@H]1S)c1ccnnc1/C=N/O | 0.580 |

**C12H11NS (±0.03 eV)**

| isomer | enthalpy above the lowest of these (eV) |
| --- | --- |
| c1ccc2c3c(ccc2c1)CSCN3 | 0.000 |
| c1ccc(CSc2ccccn2)cc1 | 0.368 |
| c1ccc(SCc2ccccn2)cc1 | 0.410 |
| C=Cc1nc(Cc2ccccc2)cs1 | 0.697 |
| C(=N\c1scc2ccccc12)/C1CC1 | 1.763 |
| N#C[C@@H]1CC[C@@H](C#Cc2ccsc2)C1 | 2.175 |

**C11H9NO2 (±0.01 eV)**

| isomer | enthalpy above the lowest of these (eV) |
| --- | --- |
| N#C[C@@H]1C[C@@H](c2ccccc2)OC1=O | 0.000 |
| N#C[C@@H]1C[C@H](c2ccccc2)OC1=O | 0.002 |

**C14H13NSi (±0.03 eV)**

| isomer | enthalpy above the lowest of these (eV) |
| --- | --- |
| N#Cc1ccc(C[SiH2]c2ccccc2)cc1 | 0.000 |
| N#Cc1ccc([SiH2]Cc2ccccc2)cc1 | 0.032 |
| N#Cc1ccc([C@@H]([SiH3])c2ccccc2)cc1 | 0.395 |